# Reaction enthalpies from bond strengths (computed, isolated molecules, 298.15 K, bond dissociation enthalpies in kJ/mol, machine-learned potential, ±2 kJ/mol)

CC(CCCl)c1ccccc1 + hydrogen peroxide (OO) → OCC(CCCl)c1ccccc1 + water (O): ΔH -259.0 kJ/mol
  broken: C-H in CC(CCCl)c1ccccc1 424.8, O-O in hydrogen peroxide (OO) 209.5
  formed: C-O in OCC(CCCl)c1ccccc1 396.9, H-O in water (O) 496.4

COc1ccc(C(=O)CC(=O)O)cc1 + hydrogen bromide (Br) → O=C(O)CBr + COc1ccc(C=O)cc1: ΔH 56.0 kJ/mol
  broken: C-C in COc1ccc(C(=O)CC(=O)O)cc1 330.5, Br-H in hydrogen bromide (Br) 364.7
  formed: C-Br in O=C(O)CBr 259.6, C-H in COc1ccc(C=O)cc1 379.6

NC1CCNc2ccccc2O1 + chlorine (ClCl) → hydrogen chloride (Cl) + NC1CCNc2c(Cl)cccc2O1: ΔH -128.2 kJ/mol
  broken: H-C in NC1CCNc2ccccc2O1 471.3, Cl-Cl in chlorine (ClCl) 242.0
  formed: H-Cl in hydrogen chloride (Cl) 431.1, C-Cl in NC1CCNc2c(Cl)cccc2O1 410.4

C=CC=Nc1ccc(Cl)cc1 + hydrogen bromide (Br) → C=CBr + C=Nc1ccc(Cl)cc1: ΔH 63.6 kJ/mol
  broken: C-C in C=CC=Nc1ccc(Cl)cc1 440.3, Br-H in hydrogen bromide (Br) 364.7
  formed: C-Br in C=CBr 333.9, C-H in C=Nc1ccc(Cl)cc1 407.5